Computed enthalpies of homolysis (gas phase, 298.15 K, machine-learned potential, ±1.9 kJ/mol):

ClCN1C=CNC=C1

{"bond": "C-Cl", "radicals_formed": "chlorine atom, [Cl] + [CH2]N1C=CNC=C1", "enthalpy_of_homolysis_kj_per_mol": 327}
{"bond": "C-N", "radicals_formed": "[CH2]Cl + C1=CNC=C[N]1", "enthalpy_of_homolysis_kj_per_mol": 211}
{"bond": "C-H", "radicals_formed": "Cl[CH]N1C=CNC=C1 + hydrogen atom, [H]", "enthalpy_of_homolysis_kj_per_mol": 393}
{"bond": "C-H", "radicals_formed": "ClCN1[C]=CNC=C1 + hydrogen atom, [H]", "enthalpy_of_homolysis_kj_per_mol": 428}
{"bond": "C-H", "radicals_formed": "ClCN1C=[C]NC=C1 + hydrogen atom, [H]", "enthalpy_of_homolysis_kj_per_mol": 432}
{"bond": "N-H", "radicals_formed": "ClCN1C=C[N]C=C1 + hydrogen atom, [H]", "enthalpy_of_homolysis_kj_per_mol": 274}

COC1(C(N)=O)CC1

{"bond": "C-O", "radicals_formed": "methyl radical, [CH3] + NC(=O)C1([O])CC1", "enthalpy_of_homolysis_kj_per_mol": 289}
{"bond": "C-O", "radicals_formed": "methoxy radical, C[O] + NC(=O)[C]1CC1", "enthalpy_of_homolysis_kj_per_mol": 398}
{"bond": "C-C", "radicals_formed": "CO[C]1CC1 + N[C]=O", "enthalpy_of_homolysis_kj_per_mol": 397}
{"bond": "C-N", "radicals_formed": "COC1([C]=O)CC1 + amino radical, [NH2]", "enthalpy_of_homolysis_kj_per_mol": 419}
{"bond": "C-H", "radicals_formed": "[CH2]OC1(C(N)=O)CC1 + hydrogen atom, [H]", "enthalpy_of_homolysis_kj_per_mol": 405}
{"bond": "N-H", "radicals_formed": "COC1(C([NH])=O)CC1 + hydrogen atom, [H]", "enthalpy_of_homolysis_kj_per_mol": 478}
{"bond": "C-H", "radicals_formed": "COC1(C(N)=O)[CH]C1 + hydrogen atom, [H]", "enthalpy_of_homolysis_kj_per_mol": 460}

Cc1cscc1C1CC1

{"bond": "C-C", "radicals_formed": "methyl radical, [CH3] + [c]1cscc1C1CC1", "enthalpy_of_homolysis_kj_per_mol": 442}
{"bond": "C-C", "radicals_formed": "Cc1[c]csc1 + [CH]1CC1", "enthalpy_of_homolysis_kj_per_mol": 481}
{"bond": "C-H", "radicals_formed": "[CH2]c1cscc1C1CC1 + hydrogen atom, [H]", "enthalpy_of_homolysis_kj_per_mol": 376}
{"bond": "C-H", "radicals_formed": "Cc1[c]scc1C1CC1 + hydrogen atom, [H]", "enthalpy_of_homolysis_kj_per_mol": 491}
{"bond": "C-H", "radicals_formed": "Cc1cs[c]c1C1CC1 + hydrogen atom, [H]", "enthalpy_of_homolysis_kj_per_mol": 492}
{"bond": "C-H", "radicals_formed": "Cc1cscc1[C]1CC1 + hydrogen atom, [H]", "enthalpy_of_homolysis_kj_per_mol": 409}
{"bond": "C-H", "radicals_formed": "Cc1cscc1C1[CH]C1 + hydrogen atom, [H]", "enthalpy_of_homolysis_kj_per_mol": 455}